Calculated positions (Å), relaxed molecules. Atoms in no particular order

| atom | x (Å) | y (Å) | z (Å) |
| --- | --- | --- | --- |
| C1 | 1.853 | 2.154 | 1.552 |
| C2 | -2.682 | -1.755 | 0.634 |
| H3 | 1.832 | 2.253 | -0.593 |
| C4 | -0.399 | -0.077 | -1.706 |
| O5 | -1.393 | -0.327 | -0.707 |
| H6 | -3.584 | -1.208 | 0.369 |
| O7 | 0.204 | 2.030 | -2.674 |
| C8 | 1.307 | 0.182 | 2.537 |
| C9 | -1.670 | -1.627 | -0.460 |
| H10 | -1.670 | 1.717 | -1.996 |
| H11 | 1.174 | -0.378 | 3.454 |
| H12 | 2.161 | 3.184 | 1.676 |
| O13 | -1.149 | -2.533 | -1.055 |
| H14 | 1.189 | -1.392 | -1.158 |
| C15 | 1.277 | 0.303 | 0.139 |
| N16 | 1.675 | 1.457 | 2.677 |
| C17 | -0.643 | 1.349 | -2.155 |
| C18 | 1.670 | 1.632 | 0.276 |
| C19 | 1.022 | -0.318 | -1.205 |
| H20 | -0.591 | -0.732 | -2.561 |
| H21 | -2.284 | -1.311 | 1.545 |
| H22 | 1.694 | 0.103 | -1.954 |
| H23 | -2.910 | -2.801 | 0.795 |
| C24 | 1.099 | -0.432 | 1.308 |
| H25 | 0.814 | -1.476 | 1.264 |

SMILES: CC(=O)O[C@@H](C=O)Cc1ccncc1

---

| atom | x (Å) | y (Å) | z (Å) |
| --- | --- | --- | --- |
| O1 | 3.200 | 0.184 | 3.948 |
| H2 | 4.127 | -0.087 | 3.975 |
| H3 | -0.331 | -0.176 | 1.174 |
| H4 | 0.908 | -1.408 | 1.078 |
| H5 | 1.471 | 0.631 | -1.980 |
| O6 | 1.971 | 1.499 | 0.352 |
| H7 | -4.092 | -1.490 | -2.137 |
| H8 | -4.513 | 0.954 | -2.014 |
| C9 | 1.250 | 0.071 | 2.622 |
| C10 | -1.989 | -1.303 | -1.822 |
| O11 | 3.360 | -0.915 | 2.004 |
| H12 | 1.146 | 1.143 | 2.775 |
| C13 | -3.273 | -0.805 | -1.969 |
| C14 | -1.148 | 0.944 | -1.535 |
| H15 | 2.285 | -0.796 | -1.316 |
| C16 | -2.448 | 1.430 | -1.685 |
| C17 | -3.511 | 0.567 | -1.901 |
| H18 | 0.693 | -0.424 | 3.417 |
| C19 | 0.746 | -0.347 | 1.257 |
| C20 | 1.414 | 0.442 | 0.156 |
| H21 | -0.341 | 1.641 | -1.366 |
| H22 | -1.785 | -2.363 | -1.874 |
| O23 | 0.300 | -1.018 | -1.472 |
| C24 | -0.925 | -0.427 | -1.608 |
| C25 | 2.703 | -0.282 | 2.789 |
| C26 | 1.400 | -0.164 | -1.237 |
| H27 | -2.618 | 2.495 | -1.629 |

SMILES: O=C(O)CCC(=O)COc1ccccc1